Distorted molecules: calculated positions (Å), relaxed positions (Å), forces (kJ/mol/Å, ±0.9) and work on the way back, half of force times distance (kJ/mol); atoms in the order of the SMILES, hydrogens last

O/C=C(/CCO)C1CC1

Positions:
O1 -0.975 1.337 -2.082
C2 0.111 1.349 -1.384
C3 0.098 0.521 -0.347
C4 1.479 0.613 0.343
C5 2.308 -0.885 0.074
O6 2.570 -1.025 -1.110
C7 -0.977 -0.464 0.172
C8 -2.297 0.119 0.407
C9 -1.489 -0.526 1.614
H10 -1.855 0.752 -1.836
H11 0.780 2.050 -1.609
H12 1.274 0.583 1.366
H13 2.017 1.452 -0.081
H14 3.149 -0.791 0.867
H15 1.670 -1.779 0.640
H16 1.735 -0.743 -1.654
H17 -0.907 -1.643 -0.433
H18 -2.576 1.249 0.235
H19 -3.173 -0.731 0.221
H20 -1.587 -1.513 1.897
H21 -1.062 0.478 2.155

Relaxed positions:
O1 -1.151 1.290 -2.166
C2 -0.042 1.254 -1.382
C3 0.137 0.471 -0.309
C4 1.444 0.484 0.431
C5 2.204 -0.824 0.244
O6 2.545 -1.047 -1.113
C7 -0.920 -0.484 0.129
C8 -2.327 0.007 0.406
C9 -1.438 -0.416 1.538
H10 -1.789 0.671 -1.796
H11 0.709 1.956 -1.717
H12 1.271 0.632 1.500
H13 2.067 1.307 0.077
H14 3.143 -0.796 0.793
H15 1.610 -1.657 0.634
H16 1.773 -0.820 -1.639
H17 -0.858 -1.485 -0.284
H18 -2.514 1.066 0.302
H19 -3.155 -0.635 0.143
H20 -1.663 -1.344 2.040
H21 -1.044 0.365 2.170

Forces:
O1 -609.6 2.8 -384.5
C2 -409.9 -430.2 258.0
C3 365.8 -82.6 266.0
C4 -96.2 -389.0 -109.9
C5 -326.5 233.3 1179.7
O6 14.2 -70.5 -972.3
C7 209.6 -172.3 -313.4
C8 -410.4 -273.0 5.1
C9 214.7 667.5 -192.8
H10 404.8 187.3 -11.0
H11 252.0 240.2 -96.7
H12 33.4 64.6 184.4
H13 42.7 -6.9 44.4
H14 -40.1 -19.8 -190.3
H15 75.9 181.9 -138.8
H16 212.1 -68.8 114.3
H17 -33.4 354.4 177.2
H18 74.4 -243.0 85.0
H19 175.0 280.7 -10.2
H20 -74.4 -123.1 134.9
H21 -74.1 -333.6 -28.9

Work:
O1 69.7
C2 52.0
C3 14.3
C4 21.9
C5 124.4
O6 2.1
C7 14.4
C8 21.4
C9 49.5
H10 5.6
H11 -15.0
H12 13.9
H13 5.1
H14 7.2
H15 9.2
H16 7.5
H17 40.4
H18 27.4
H19 15.4
H20 2.1
H21 18.0

Sum of the work: 506.5 kJ/mol. Energy above the relaxed shape: 524.0 kJ/mol

N[C@H](S)CB(O)O

Positions:
N1 -0.753 -1.506 -0.024
C2 0.067 -0.615 -0.852
S3 1.372 -1.697 -1.597
C4 0.719 0.350 0.073
B5 -0.349 1.292 0.823
O6 0.052 2.566 1.157
O7 -1.504 0.890 1.113
H8 -0.287 -2.030 0.682
H9 -1.252 -2.176 -0.561
H10 -0.435 -0.203 -1.522
H11 2.066 -0.762 -2.076
H12 1.437 1.002 -0.559
H13 1.370 -0.060 0.775
H14 -0.618 3.078 1.606
H15 -1.677 0.030 0.862

Relaxed positions:
N1 -0.799 -1.515 -0.002
C2 0.102 -0.678 -0.782
S3 1.351 -1.754 -1.601
C4 0.729 0.388 0.102
B5 -0.331 1.330 0.818
O6 0.053 2.598 1.134
O7 -1.585 0.912 1.126
H8 -0.271 -2.043 0.684
H9 -1.274 -2.185 -0.595
H10 -0.491 -0.214 -1.569
H11 2.086 -0.776 -2.143
H12 1.423 0.992 -0.481
H13 1.338 -0.110 0.864
H14 -0.648 3.069 1.590
H15 -1.686 -0.017 0.857

Forces:
N1 -117.1 84.8 -54.9
C2 505.1 -526.7 675.4
S3 -146.2 -170.6 49.1
C4 11.8 349.9 -189.3
B5 487.8 177.2 -115.7
O6 32.7 -14.7 -21.0
O7 -431.6 141.5 207.3
H8 91.1 2.2 37.4
H9 -46.1 -43.7 -61.3
H10 -439.0 328.0 -557.8
H11 145.3 177.1 -99.9
H12 -112.7 -67.7 93.8
H13 91.9 -126.1 114.5
H14 -18.3 -5.8 8.6
H15 -54.7 -305.6 -86.2

Work:
N1 1.7
C2 49.1
S3 6.3
C4 4.0
B5 8.0
O6 0.0
O7 20.4
H8 0.8
H9 1.7
H10 23.6
H11 3.6
H12 4.8
H13 6.8
H14 0.2
H15 7.6

Sum of the work: 138.6 kJ/mol. Energy above the relaxed shape: 126.5 kJ/mol

C=C(/C=C/c1ccc([N+](=O)[O-])cc1)CO

Positions:
C1 0.181 -3.949 1.190
C2 -0.479 -3.009 0.555
C3 0.098 -1.641 0.487
C4 -0.441 -0.591 -0.127
C5 0.128 0.753 -0.262
C6 1.443 1.048 0.105
C7 1.962 2.341 -0.027
C8 1.076 3.335 -0.493
N9 1.606 4.716 -0.633
O10 0.840 5.534 -0.993
O11 2.781 4.868 -0.286
C12 -0.216 3.078 -0.832
C13 -0.703 1.815 -0.721
C14 -1.759 -3.257 -0.139
O15 -2.866 -2.481 0.440
H16 1.171 -3.789 1.654
H17 -0.238 -4.954 1.252
H18 1.101 -1.563 0.940
H19 -1.487 -0.708 -0.556
H20 2.107 0.298 0.438
H21 2.929 2.560 0.208
H22 -0.829 3.924 -1.176
H23 -1.756 1.578 -0.985
H24 -1.767 -2.980 -1.219
H25 -1.967 -4.305 -0.058
H26 -2.855 -2.691 1.352

Relaxed positions:
C1 0.188 -3.966 1.161
C2 -0.460 -2.978 0.524
C3 0.123 -1.644 0.446
C4 -0.465 -0.586 -0.136
C5 0.108 0.756 -0.245
C6 1.435 1.053 0.096
C7 1.930 2.339 -0.019
C8 1.087 3.341 -0.482
N9 1.609 4.705 -0.609
O10 0.846 5.569 -1.014
O11 2.777 4.894 -0.302
C12 -0.228 3.090 -0.835
C13 -0.706 1.794 -0.715
C14 -1.788 -3.247 -0.131
O15 -2.852 -2.493 0.436
H16 1.149 -3.798 1.629
H17 -0.227 -4.963 1.219
H18 1.100 -1.536 0.905
H19 -1.464 -0.701 -0.539
H20 2.093 0.270 0.443
H21 2.951 2.578 0.235
H22 -0.848 3.896 -1.194
H23 -1.731 1.578 -0.985
H24 -1.756 -2.957 -1.181
H25 -2.001 -4.318 -0.084
H26 -2.871 -2.677 1.378

Forces:
C1 101.0 -164.0 95.1
C2 22.4 259.3 -76.9
C3 94.4 -90.1 33.5
C4 -191.1 31.7 -88.5
C5 -52.4 41.8 12.0
C6 5.0 122.9 -53.5
C7 -345.3 -51.0 -78.6
C8 218.2 -34.0 47.4
N9 153.6 -289.1 153.0
O10 -131.6 248.3 -100.8
O11 -47.8 46.6 -43.0
C12 -94.5 161.7 -53.4
C13 -72.7 -212.4 11.3
C14 -137.2 73.1 -33.3
O15 89.9 -38.9 -165.2
H16 -75.4 1.4 -26.5
H17 21.3 17.8 0.0
H18 -53.0 6.1 -14.7
H19 136.9 15.9 54.3
H20 42.2 -77.0 31.5
H21 224.1 57.7 54.3
H22 25.0 -58.6 15.9
H23 87.2 25.1 19.7
H24 25.5 -12.1 83.6
H25 -34.4 -62.7 -9.4
H26 -11.1 -19.3 132.4

Work:
C1 0.4
C2 5.4
C3 0.6
C4 2.8
C5 0.7
C6 0.5
C7 5.3
C8 1.4
N9 3.7
O10 5.0
O11 1.0
C12 1.6
C13 2.4
C14 2.2
O15 1.2
H16 1.2
H17 0.0
H18 0.4
H19 2.1
H20 0.9
H21 3.7
H22 0.4
H23 1.1
H24 1.6
H25 1.1
H26 1.7

Sum of the work: 48.3 kJ/mol. Energy above the relaxed shape: 48.0 kJ/mol

C=C[C@H]([SiH3])S/C=C/C#CC

Positions:
C1 -0.080 -2.219 -2.104
C2 -0.463 -2.439 -0.622
C3 0.388 -2.137 0.647
Si4 0.427 -3.789 1.442
S5 -0.230 -0.951 1.709
C6 -0.165 0.404 0.682
C7 0.042 1.641 1.106
C8 -0.143 3.020 0.395
C9 -0.169 3.999 -0.351
C10 -0.057 5.220 -1.134
H11 -0.686 -2.270 -2.750
H12 1.036 -1.830 -2.085
H13 -1.557 -2.551 -0.607
H14 1.518 -1.870 0.219
H15 -0.913 -4.299 1.781
H16 1.063 -3.688 2.626
H17 1.198 -4.809 0.730
H18 -0.315 0.331 -0.383
H19 0.074 1.851 2.110
H20 -1.335 5.437 -1.127
H21 0.440 5.868 -0.695
H22 0.193 4.790 -2.075

Relaxed positions:
C1 -0.004 -2.184 -1.913
C2 -0.468 -2.329 -0.671
C3 0.367 -2.175 0.558
Si4 0.446 -3.806 1.509
S5 -0.308 -0.915 1.681
C6 -0.223 0.502 0.664
C7 -0.093 1.738 1.169
C8 -0.129 2.909 0.361
C9 -0.154 3.922 -0.298
C10 -0.188 5.140 -1.100
H11 -0.645 -2.326 -2.770
H12 1.032 -1.928 -2.098
H13 -1.513 -2.571 -0.507
H14 1.387 -1.891 0.289
H15 -0.928 -4.259 1.792
H16 1.183 -3.622 2.773
H17 1.133 -4.797 0.662
H18 -0.343 0.339 -0.400
H19 0.036 1.872 2.237
H20 -1.204 5.519 -1.184
H21 0.429 5.916 -0.648
H22 0.187 4.950 -2.104

Forces:
C1 998.5 108.6 1592.3
C2 31.4 190.2 -573.9
C3 232.2 -112.9 -431.3
Si4 -82.7 -128.6 -108.0
S5 -68.2 65.3 127.2
C6 7.6 127.5 -155.9
C7 -119.5 374.6 -151.1
C8 53.9 -222.0 -68.0
C9 84.5 -176.3 218.3
C10 -925.7 -667.0 -258.6
H11 -774.2 -81.1 -873.1
H12 -239.8 -91.8 -107.4
H13 43.3 -32.1 94.2
H14 -255.5 -64.2 117.0
H15 -17.5 11.4 -30.3
H16 145.9 36.5 279.0
H17 -6.2 2.7 -50.5
H18 -14.0 -74.0 -21.3
H19 53.3 6.6 240.8
H20 358.6 36.3 -54.7
H21 445.0 599.1 326.3
H22 49.1 91.3 -110.8

Work:
C1 191.9
C2 24.4
C3 18.9
Si4 -3.3
S5 2.1
C6 7.4
C7 21.5
C8 13.9
C9 13.2
C10 82.9
H11 -4.9
H12 5.7
H13 6.0
H14 21.5
H15 0.2
H16 30.5
H17 1.9
H18 0.1
H19 14.3
H20 26.5
H21 19.6
H22 8.8

Sum of the work: 503.1 kJ/mol. Energy above the relaxed shape: 505.1 kJ/mol

O=C(O)[C@H](Cc1ccc(F)cc1)c1ccco1

Positions:
O1 -0.113 1.859 3.601
C2 0.467 2.102 2.172
O3 1.320 3.105 1.886
C4 0.146 1.275 0.939
C5 -0.968 0.265 1.251
C6 -1.411 -0.469 0.017
C7 -2.447 0.031 -0.769
C8 -2.845 -0.613 -1.935
C9 -2.187 -1.772 -2.302
F10 -2.568 -2.407 -3.423
C11 -1.153 -2.301 -1.552
C12 -0.770 -1.640 -0.391
C13 1.374 0.615 0.417
C14 2.025 0.653 -0.770
C15 3.113 -0.275 -0.661
C16 3.034 -0.800 0.584
O17 1.977 -0.271 1.260
H18 1.474 3.574 2.717
H19 -0.187 1.971 0.167
H20 -1.806 0.800 1.695
H21 -0.600 -0.430 2.005
H22 -2.958 0.935 -0.463
H23 -3.653 -0.238 -2.546
H24 -0.668 -3.210 -1.875
H25 0.039 -2.041 0.206
H26 1.760 1.260 -1.617
H27 3.848 -0.514 -1.408
H28 3.621 -1.520 1.122

Relaxed positions:
O1 0.021 1.915 3.271
C2 0.467 2.102 2.172
O3 1.320 3.105 1.886
C4 0.146 1.275 0.939
C5 -0.968 0.265 1.251
C6 -1.411 -0.469 0.017
C7 -2.447 0.031 -0.769
C8 -2.845 -0.613 -1.935
C9 -2.187 -1.772 -2.302
F10 -2.568 -2.407 -3.423
C11 -1.153 -2.301 -1.552
C12 -0.770 -1.640 -0.391
C13 1.374 0.615 0.417
C14 2.025 0.653 -0.770
C15 3.113 -0.275 -0.661
C16 3.034 -0.800 0.584
O17 1.977 -0.271 1.260
H18 1.474 3.574 2.717
H19 -0.187 1.971 0.167
H20 -1.806 0.800 1.695
H21 -0.600 -0.430 2.005
H22 -2.958 0.935 -0.463
H23 -3.653 -0.238 -2.546
H24 -0.668 -3.210 -1.875
H25 0.039 -2.041 0.206
H26 1.760 1.260 -1.617
H27 3.848 -0.514 -1.408
H28 3.621 -1.520 1.122

Forces:
O1 345.6 158.4 -821.6
C2 -210.9 -48.1 632.8
O3 -112.3 -111.7 98.2
C4 -25.8 -12.5 66.9
C5 -8.2 -8.9 0.5
C6 2.8 -0.4 -0.2
C7 -1.8 2.7 -0.8
C8 -1.2 -1.6 -1.3
C9 -1.4 0.9 -2.1
F10 0.8 0.5 0.7
C11 0.4 -1.4 0.5
C12 2.0 0.0 1.3
C13 10.5 -3.9 14.3
C14 0.7 4.2 -3.6
C15 -1.4 1.2 -2.2
C16 -5.2 2.0 2.5
O17 2.5 -1.6 -3.6
H18 2.1 6.2 13.0
H19 -1.5 8.7 4.3
H20 3.5 0.9 1.2
H21 -0.3 4.7 -1.2
H22 -0.4 -0.1 0.2
H23 0.2 0.0 0.0
H24 0.4 -0.3 0.0
H25 -1.2 0.5 -0.4
H26 0.4 -0.5 0.2
H27 -0.8 0.3 0.0
H28 0.4 0.0 0.5

Work:
O1 163.2
C2 0.0
O3 0.0
C4 0.0
C5 0.0
C6 0.0
C7 0.0
C8 0.0
C9 0.0
F10 0.0
C11 0.0
C12 0.0
C13 0.0
C14 0.0
C15 0.0
C16 0.0
O17 0.0
H18 0.0
H19 0.0
H20 0.0
H21 0.0
H22 0.0
H23 0.0
H24 0.0
H25 0.0
H26 0.0
H27 0.0
H28 0.0

Sum of the work: 163.2 kJ/mol. Energy above the relaxed shape: 245.6 kJ/mol